Isomers, computed (gas phase, 298.15 K):

C13H15ClN2Si (±3 kJ/mol):

isomer	ΔH relative to the lowest isomer listed (kJ/mol)
C[Si](C)(C)c1ccnc(-c2ccc(Cl)cc2)n1	0.0
C[Si](C)(C)c1nccc(-c2ccc(Cl)cc2)n1	10.1

C12H23NO2S (±1.1 kJ/mol):

isomer	ΔH relative to the lowest isomer listed (kJ/mol)
CS(=O)(=O)[C@H]1CCCCC[C@@H]2NCCC[C@@H]12	0.0
CS(=O)(=O)[C@H]1CCCCC[C@@H]2NCCC[C@H]12	6.7
CS(=O)(=O)[C@H]1CCCCC[C@H]2NCCC[C@H]21	10.6
CS(=O)(=O)[C@H]1CCCCC[C@H]2NCCC[C@@H]21	15.7

C12H18N2O4S (±1.2 kJ/mol):

isomer	ΔH relative to the lowest isomer listed (kJ/mol)
O=S(=O)(N[C@H]1CCC[C@H]2CCCO[C@@H]21)c1ccon1	0.0
O=S(=O)(N[C@H]1CCC[C@H]2CCCO[C@H]21)c1ccon1	0.5
O=S(=O)(N[C@H]1CCC[C@@H]2CCCO[C@H]21)c1ccon1	3.1
O=S(=O)(N[C@H]1CCC[C@@H]2CCCO[C@@H]21)c1ccon1	11.2

C11H17NSi (±1 kJ/mol):

isomer	ΔH relative to the lowest isomer listed (kJ/mol)
C[Si](C)(C)/C=C/C=C/C=C/CC#N	0.0
C[Si](C)(C)/C=C/C=C/C=C\CC#N	8.4
C[Si](C)(C)/C=C/C=C\C=C\CC#N	9.8
C[Si](C)(C)/C=C/C=C\C=C/CC#N	14.2

C12H11F3O (±1.1 kJ/mol):

isomer	ΔH relative to the lowest isomer listed (kJ/mol)
FC(F)(F)O/C=C\C=C\Cc1ccccc1	0.0
FC(F)(F)O/C=C/C=C/Cc1ccccc1	0.9
FC(F)(F)O/C=C\C=C/Cc1ccccc1	5.4
FC(F)(F)O/C=C/C=C\Cc1ccccc1	6.6

C4H6SSi (±1.2 kJ/mol):

isomer	ΔH relative to the lowest isomer listed (kJ/mol)
[SiH3]c1cccs1 (2-silylthiophene)	0.0
C#CC(=S)C[SiH3]	207.2
C#CCC([SiH3])=S	233.2

C10H11F5N2O3 (±1.3 kJ/mol):

isomer	ΔH relative to the lowest isomer listed (kJ/mol)
CN[C@]1(F)[C@H](C#N)CC[C@@]1(F)O[C@H](C=O)OC(F)(F)F	0.0
CN[C@]1(F)[C@H](C#N)CC[C@]1(F)O[C@@H](C=O)OC(F)(F)F	3.2
CN[C@]1(F)[C@H](C#N)CC[C@]1(F)O[C@H](C=O)OC(F)(F)F	3.6
CN[C@]1(F)[C@H](C#N)CC[C@@]1(F)O[C@@H](C=O)OC(F)(F)F	5.3

C16H20F3N3 (±4 kJ/mol):

isomer	ΔH relative to the lowest isomer listed (kJ/mol)
CC(C)(CC(F)(F)F)c1n[nH]cc1CCCc1ccccn1	0.0
C[C@H]1[C@@H]([C@H](C#N)Nc2ccccc2)[N@]1C(C)(C)CC(F)(F)F	104.2